Conformers, computed (gas phase, atoms numbered as in the SMILES, hydrogens last, ±0.4 kJ/mol)

CC(=O)[C@@H]1CCC(=O)[C@@H](Br)C1

conformer: shape | relative energy (kJ/mol)
- 1: C1-C2-C4-C5 -83° | 0.00
- 2: C1-C2-C4-C5 82° | 7.34
- 3: C1-C2-C4-C5 -82° | 8.59
- 4: C1-C2-C4-C5 -87° | 12.94
- 5: C1-C2-C4-C5 -72° | 22.10

CC(=O)[C@@H]1CCC(=O)[C@H](C(N)=O)C1

- 1: C1-C2-C4-C5 -180°; C7-C9-C10-N11 -7°; C9-C10-N11-H23 178°; hydrogen bond N11-H···O8 1.91 Å | 0.00
- 2: C1-C2-C4-C5 -97°; C7-C9-C10-N11 -14°; C9-C10-N11-H23 177°; hydrogen bond N11-H···O8 1.93 Å | 2.44
- 3: C1-C2-C4-C5 87°; C7-C9-C10-N11 -5°; C9-C10-N11-H23 4°; hydrogen bond N11-H···O8 1.91 Å | 5.00
- 4: C1-C2-C4-C5 -163°; C7-C9-C10-N11 44°; C9-C10-N11-H23 -21°; hydrogen bond N11-H···O8 1.97 Å | 7.69

CC(=O)[C@@H]1CCC(=O)[C@@H](C=O)C1

- 1: C1-C2-C4-C5 -154°; C7-C9-C10-O11 127° | 0.00
- 2: C1-C2-C4-C5 179°; C7-C9-C10-O11 130° | 0.94
- 3: C1-C2-C4-C5 -84°; C7-C9-C10-O11 127° | 1.23
- 4: C1-C2-C4-C5 -155°; C7-C9-C10-O11 129° | 2.13
- 5: C1-C2-C4-C5 -88°; C7-C9-C10-O11 129° | 5.92